Conformers, computed (gas phase, atoms numbered as in the SMILES, hydrogens last, machine-learned potential, ±0.1 kcal/mol)

C=C(C)CNC(=O)[C@H](N)C(N)=O

conformer: shape, ΔE (kcal/mol)
1: C1-C2-C4-N5 -123°; C2-C4-N5-C6 -103°; C4-N5-C6-O7 -3°; N5-C6-C8-N9 4°; C6-C8-N9-H22 -130°; hydrogen bond N5-H···N9 2.11 Å; hydrogen bond N9-H···O12 2.06 Å; hydrogen bond N11-H···O7 1.99 Å, 0.00
2: C1-C2-C4-N5 2°; C2-C4-N5-C6 -99°; C4-N5-C6-O7 -4°; N5-C6-C8-N9 5°; C6-C8-N9-H22 111°; hydrogen bond N5-H···N9 2.11 Å; hydrogen bond N9-H···O12 2.06 Å; hydrogen bond N11-H···O7 1.99 Å, 0.23
3: C1-C2-C4-N5 -122°; C2-C4-N5-C6 -103°; C4-N5-C6-O7 1°; N5-C6-C8-N9 168°; C6-C8-N9-H22 130°; hydrogen bond N5-H···O12 2.00 Å; hydrogen bond N9-H···O7 2.05 Å, 0.91
4: C1-C2-C4-N5 118°; C2-C4-N5-C6 -89°; C4-N5-C6-O7 -5°; N5-C6-C8-N9 4°; C6-C8-N9-H22 111°; hydrogen bond N5-H···N9 2.10 Å; hydrogen bond N9-H···O12 2.06 Å; hydrogen bond N11-H···O7 1.99 Å, 1.06

C=C(C)CNC(=O)[C@H](N)CO

1: C1-C2-C4-N5 -123°; C2-C4-N5-C6 -99°; C4-N5-C6-O7 -4°; N5-C6-C8-N9 -28°; C6-C8-N9-H21 -81°, 0.00
2: C1-C2-C4-N5 -120°; C2-C4-N5-C6 -103°; C4-N5-C6-O7 -1°; N5-C6-C8-N9 -21°; C6-C8-N9-H21 -82°; hydrogen bond O11-H···O7 1.93 Å, 0.26
3: C1-C2-C4-N5 -2°; C2-C4-N5-C6 105°; C4-N5-C6-O7 3°; N5-C6-C8-N9 -26°; C6-C8-N9-H21 163°, 0.66
4: C1-C2-C4-N5 -122°; C2-C4-N5-C6 -101°; C4-N5-C6-O7 -3°; N5-C6-C8-N9 13°; C6-C8-N9-H21 83°, 2.09
5: C1-C2-C4-N5 -120°; C2-C4-N5-C6 -101°; C4-N5-C6-O7 -4°; N5-C6-C8-N9 11°; C6-C8-N9-H21 82°, 2.25

C=C(C)CNC(=O)[C@H](N)Cc1ccccc1

1: C1-C2-C4-N5 -118°; C2-C4-N5-C6 -115°; C4-N5-C6-O7 -1°; N5-C6-C8-N9 -13°; C6-C8-N9-H26 156°; hydrogen bond N5-H···N9 2.12 Å, 0.00
2: C1-C2-C4-N5 -121°; C2-C4-N5-C6 -100°; C4-N5-C6-O7 -3°; N5-C6-C8-N9 16°; C6-C8-N9-H26 -164°, 0.88
3: C1-C2-C4-N5 -3°; C2-C4-N5-C6 109°; C4-N5-C6-O7 2°; N5-C6-C8-N9 19°; C6-C8-N9-H26 80°, 1.57
4: C1-C2-C4-N5 -115°; C2-C4-N5-C6 91°; C4-N5-C6-O7 4°; N5-C6-C8-N9 -8°; C6-C8-N9-H26 155°; hydrogen bond N5-H···N9 2.12 Å, 1.84
5: C1-C2-C4-N5 -118°; C2-C4-N5-C6 -140°; C4-N5-C6-O7 -3°; N5-C6-C8-N9 8°; C6-C8-N9-H26 -163°, 1.97